## Geometry (computed, gas phase, Å, at the energy minimum)

22
C6H10N2O4
H 0.6854 0.0901 1.3446
H -1.7369 -0.3961 -1.6412
C -0.0012 0.4532 -0.6668
O 3.5259 -1.8894 0.2379
H 1.3377 -2.3692 0.6091
H -1.9957 1.2727 -1.1509
H -3.0289 -0.6364 0.4264
H -2.0480 0.5960 1.2262
O 0.6372 2.5989 -1.4160
C -2.0324 -0.2037 0.4846
C -0.9602 -1.2258 0.8462
H -1.0688 -2.1072 0.2085
N 1.3554 -1.4837 0.1232
C -1.5347 0.3320 -0.8555
O 2.8357 0.1566 -0.0593
C 0.3475 1.8744 -0.3199
H 0.8122 3.4978 -1.1095
O 0.3164 2.3502 0.7863
N 2.6630 -1.0372 0.1152
H -0.9865 -1.5471 1.8857
C 0.3427 -0.5030 0.4953
H 0.5344 0.1769 -1.5704

Structure: O=C(O)[C@@H]1CCC[C@H]1N[N+](=O)[O-]